Calculated reaction enthalpies from bond strengths (isolated molecules, 298.15 K, bond dissociation enthalpies in kJ/mol, from a machine-learned potential, ±1.8 kJ/mol)

COCCOC + Br → COCBr + COC: ΔH 18.2 kJ/mol
  broken: C-C in COCCOC 345.5, Br-H in Br 364.7
  formed: C-Br in COCBr 290.0, C-H in COC 402.0